Computed reaction enthalpies from bond strengths (gas phase, 298.15 K, bond dissociation enthalpies in kcal/mol, from a machine-learned potential, ±0.5 kcal/mol):

CC(=O)NCCCBr + hydrogen, [H][H] -> hydrogen bromide, Br + CCCNC(C)=O; broken Br-C in CC(=O)NCCCBr 72.4, H-H in hydrogen, [H][H] 104.1; formed Br-H in hydrogen bromide, Br 87.2, C-H in CCCNC(C)=O 101.4; ΔH 176.5 - 188.6 = -12.1 kcal/mol